## Enthalpies of isomers (calculated, isolated molecules, 298.15 K)

### C5H10N3O2P (±0.9 kJ/mol)

isomer: relative enthalpy (kJ/mol)
- CO[C@H](O)[P@](C)c1ncn[nH]1: 0
- CO[C@H](O)[P@@](C)c1ncn[nH]1: 7

### C10H9N3O2 (±1 kJ/mol)

- N#CC[N@]1C[C@H]1c1ccc([N+](=O)[O-])cc1: 0
- N#CC[N@]1C[C@@H]1c1ccc([N+](=O)[O-])cc1: 16

### C19H27NS (±1.3 kJ/mol)

- c1cc2c(cc1NC[C@H]1CCC[C@H]3CSC[C@@H]31)CCCC2: 0
- c1cc2c(cc1NC[C@H]1CCC[C@H]3CSC[C@H]31)CCCC2: 2
- c1cc2c(cc1NC[C@H]1CCC[C@@H]3CSC[C@H]13)CCCC2: 8
- c1cc2c(cc1NC[C@H]1CCC[C@@H]3CSC[C@@H]13)CCCC2: 19

### C7H11NO3 (±0.9 kJ/mol)

- CC(C)/C=N/C(=O)CC(=O)O: 0
- CC(C)/C=N\C(=O)CC(=O)O: 1

### C8H5ClN2S2 (±2 kJ/mol)

- Clc1scnc1/C=C/c1nccs1: 0
- Clc1snnc1Sc1ccccc1: 66

### C11H13NO4 (±3 kJ/mol)

- CC(C)(C)c1cc(C(=O)O)cc(C(=O)O)n1: 0
- COC(=O)c1cccc(NC(=O)CCO)c1: 81
- COC(=O)c1cccc(NCOC(C)=O)c1: 82
- CC(=O)OCOC(=O)[C@H](N)c1ccccc1: 101
- CC(=O)C[C@H](NOc1ccccc1)C(=O)O: 258